## Isomers (calculated, isolated molecules, 298.15 K, ±1.3 kJ/mol)

### C10H11Cl2N

| isomer | enthalpy above the lowest of these (kJ/mol) |
| --- | --- |
| Nc1ccc2c(c1)C[C@@H](Cl)C[C@H]2Cl | 6.0 |
| Nc1ccc2c(c1)C[C@@H](Cl)C[C@@H]2Cl | 0.0 |

### C13H23BClNO5S2Si

| isomer | enthalpy above the lowest of these (kJ/mol) |
| --- | --- |
| CS[C@@H](Cl)C(=O)OB(O)[C@H]1C[C@H](C)[C@@H]1S(=O)(=O)NC#C[Si](C)(C)C | 7.2 |
| CS[C@@H](Cl)C(=O)OB(O)[C@H]1C[C@@H](C)[C@H]1S(=O)(=O)NC#C[Si](C)(C)C | 7.1 |
| CS[C@@H](Cl)C(=O)OB(O)[C@H]1C[C@@H](C)[C@@H]1S(=O)(=O)NC#C[Si](C)(C)C | 5.9 |
| CS[C@@H](Cl)C(=O)OB(O)[C@@H]1C[C@H](C)[C@@H]1S(=O)(=O)NC#C[Si](C)(C)C | 0.0 |

### C15H18N2O4

| isomer | enthalpy above the lowest of these (kJ/mol) |
| --- | --- |
| C=Cc1cccc(O[C@@H]2C[C@H]3NCC[C@@H]3O[C@@H]2[N+](=O)[O-])c1 | 32.7 |
| C=Cc1cccc(O[C@@H]2C[C@@H]3NCC[C@H]3O[C@H]2[N+](=O)[O-])c1 | 31.5 |
| C=Cc1cccc(O[C@@H]2C[C@@H]3NCC[C@H]3O[C@@H]2[N+](=O)[O-])c1 | 30.2 |
| C=Cc1cccc(O[C@@H]2C[C@@H]3NCC[C@@H]3O[C@H]2[N+](=O)[O-])c1 | 0.0 |

### C13H24BClN2O5

| isomer | enthalpy above the lowest of these (kJ/mol) |
| --- | --- |
| CCO[C@@H]1C[C@@](NC2(Cl)CCC2)(OC/C=N\O)C[C@H]1B(O)O | 22.2 |
| CCO[C@@H]1C[C@](NC2(Cl)CCC2)(OC/C=N/O)C[C@@H]1B(O)O | 11.2 |
| CCO[C@@H]1C[C@@](NC2(Cl)CCC2)(OC/C=N/O)C[C@H]1B(O)O | 7.1 |
| CCO[C@@H]1C[C@](NC2(Cl)CCC2)(OC/C=N/O)C[C@H]1B(O)O | 0.0 |